Electron affinities of radicals (computed, gas phase, 298.15 K, ±0.5 kcal/mol)

radical: anion; electron affinity (kcal/mol)
C=CCOC=CC[NH]: C=CCOC=CC[NH-]; 21.0
[NH]Nc1sc(F)nc1F: [NH-]Nc1sc(F)nc1F; 28.4
N[N]c1sc(F)nc1F: N[N-]c1sc(F)nc1F; 34.1
[CH2]C(=O)Nc1nccc(C(C)=O)n1: [CH2-]C(=O)Nc1nccc(C(C)=O)n1; 51.2
[CH2]C(=O)c1ccnc(NC(C)=O)n1: [CH2-]C(=O)c1ccnc(NC(C)=O)n1; 60.0
CC(=O)[N]c1nccc(C(C)=O)n1: CC(=O)[N-]c1nccc(C(C)=O)n1; 76.1